Deprotonation enthalpies, calculated (gas phase, 298.15 K, from a machine-learned potential, ±0.4 kcal/mol)

CC(OO)C(C)(C)C

ion formed	atom	deprotonation enthalpy (kcal/mol)
CC(O[O-])C(C)(C)C	O	367.9

CC(OO)C(N)=O

ion formed	atom	deprotonation enthalpy (kcal/mol)
CC(OO)C([NH-])=O	N	345.9
CC(O[O-])C(N)=O	O	349.6